**Computed conformers (gas phase, atoms numbered as in the SMILES, hydrogens last, ±0.4 kJ/mol)**

**C=C(/C=C/Cl)C(F)F**

conformer: shape, energy above the lowest (kJ/mol)
1: C1-C2-C3-C4 180°; C1-C2-C6-F7 122°, 0.0
2: C1-C2-C3-C4 -38°; C1-C2-C6-F7 121°, 6.9
3: C1-C2-C3-C4 -40°; C1-C2-C6-F7 1°, 10.7

**C=C(/C=C\Cl)C(F)F**

1: C1-C2-C3-C4 -20°; C1-C2-C6-F7 -120°, 0.0
2: C1-C2-C3-C4 21°; C1-C2-C6-F7 -5°, 5.1
3: C1-C2-C3-C4 -180°; C1-C2-C6-F7 -120°, 11.7

**C=C(/C=C\Cl)CC#N**

1: C1-C2-C3-C4 -180°; C1-C2-C6-C7 0°, 0.0
2: C1-C2-C3-C4 -172°; C1-C2-C6-C7 -112°, 5.0
3: C1-C2-C3-C4 -38°; C1-C2-C6-C7 -3°, 6.6
4: C1-C2-C3-C4 -39°; C1-C2-C6-C7 -122°, 7.1
5: C1-C2-C3-C4 31°; C1-C2-C6-C7 -126°, 9.0

**C=C(/C=C\Cl)CCl**

1: C1-C2-C3-C4 -180°; C1-C2-C6-Cl7 0°, 0.0
2: C1-C2-C3-C4 170°; C1-C2-C6-Cl7 109°, 0.1
3: C1-C2-C3-C4 -36°; C1-C2-C6-Cl7 -113°, 0.7
4: C1-C2-C3-C4 -42°; C1-C2-C6-Cl7 -1°, 5.7

**C=C(/C=C/Cl)CO**

1: C1-C2-C3-C4 178°; C1-C2-C6-O7 -120°; C2-C6-O7-H14 55°, 0.0
2: C1-C2-C3-C4 178°; C1-C2-C6-O7 4°; C2-C6-O7-H14 67°, 2.8
3: C1-C2-C3-C4 178°; C1-C2-C6-O7 -120°; C2-C6-O7-H14 177°, 6.2
4: C1-C2-C3-C4 -36°; C1-C2-C6-O7 -117°; C2-C6-O7-H14 61°, 10.3
5: C1-C2-C3-C4 -35°; C1-C2-C6-O7 126°; C2-C6-O7-H14 -56°, 10.8

**C=C(/C=C\Cl)CO**

1: C1-C2-C3-C4 -174°; C1-C2-C6-O7 -112°; C2-C6-O7-H14 -80°, 0.0
2: C1-C2-C3-C4 172°; C1-C2-C6-O7 6°; C2-C6-O7-H14 67°, 2.3
3: C1-C2-C3-C4 -28°; C1-C2-C6-O7 -118°; C2-C6-O7-H14 60°, 3.9
4: C1-C2-C3-C4 -37°; C1-C2-C6-O7 -6°; C2-C6-O7-H14 -62°, 6.9
5: C1-C2-C3-C4 -37°; C1-C2-C6-O7 5°; C2-C6-O7-H14 66°, 7.1